Computed geometry (gas phase, Å, at the energy minimum):

25
C8H14O3
C -1.0855 2.1323 0.3909
H -0.7722 -1.6469 -2.2945
C 0.6690 -1.5162 -0.7058
H -0.6166 -0.2952 1.5083
H 0.1962 -2.5265 1.1741
O 0.8761 0.5410 -1.9782
H 1.4236 -2.0395 -1.2962
H -1.8438 -0.4847 -0.6341
H -1.4052 3.1755 0.3424
H -1.5494 1.6860 1.2686
C 0.8624 -0.0205 -0.9049
O -1.6072 1.4115 -0.7232
O -1.7830 -1.4398 -0.4900
H 0.8851 -0.2471 2.4340
H -0.7722 -3.0285 -1.1896
H 0.8598 2.6336 -0.3549
C 0.4306 2.0720 0.4786
C 1.0090 0.6631 0.4477
H -1.0708 1.6238 -1.4939
C 0.8307 -1.7236 0.8044
H 1.8663 -1.9750 1.0379
C 0.4673 -0.3701 1.4361
C -0.7010 -1.9429 -1.2440
H 2.0948 0.7370 0.5915
H 0.7359 2.5808 1.3950
SMILES: O=C1[C@@H](CCO)CC[C@H]1CO

26
C10H11N3O2
N -0.0473 -1.8035 1.3413
C 1.3950 2.3399 -0.4321
H 1.2637 3.1607 -1.1250
C -0.4932 -0.5352 1.1411
C -0.9900 1.7155 -0.8403
H -1.0562 -3.2454 -0.4849
C -1.1099 0.9278 -2.1554
H -1.9561 -2.5139 1.5269
C 2.6254 2.1462 0.1809
H 3.4556 2.8053 -0.0371
C -1.1292 -0.5201 -1.9518
N -1.1453 -1.6613 -1.7770
O -1.6610 -0.2049 1.2732
H -0.7137 -3.5432 2.2809
H -0.2775 1.1611 -2.8196
C -0.9568 -2.9313 1.4163
N 2.8608 1.1741 1.0627
H -1.8103 1.4514 -0.1811
H -2.0310 1.2033 -2.6675
C 0.3289 1.4920 -0.1477
C 0.5730 0.4494 0.7576
H -1.0709 2.7718 -1.0945
O -0.8245 -3.7617 0.2985
H 0.8866 -2.0215 1.0365
C 1.8433 0.3557 1.3301
H 2.0406 -0.4122 2.0681
SMILES: N#CCCc1ccncc1C(=O)NCO

26
C9H15NS
H 2.2815 -0.7402 2.6258
C -1.8021 0.3672 -1.2602
C 2.2089 -1.4767 0.6169
H -2.8671 0.4972 -1.4457
H -0.1736 0.6421 -2.7575
C 1.5141 -0.9520 1.8801
H 3.1503 -0.9513 0.4619
H -1.3938 -1.5655 -1.9412
H -0.4812 2.9797 -0.8649
C -0.8845 1.2234 -2.1728
H 0.8773 -1.7314 2.3034
H 0.4003 0.7705 2.5555
C -0.5976 -0.0588 0.8394
N -1.5027 -1.0454 -1.0824
H -0.5128 -2.1915 0.3438
C -0.4249 -1.2221 -0.1465
H -1.3596 -0.3867 1.5534
C 0.6725 0.2922 1.6141
H 2.4304 -2.5383 0.7134
H 1.2713 1.0121 1.0546
S 1.2515 -1.1919 -0.9097
H 0.7789 1.7394 -0.7914
C -1.2112 1.0651 -0.0066
H -1.9102 1.6604 0.5770
H -1.4299 1.8914 -2.8370
C -0.2857 1.9111 -0.9232
SMILES: C1CS[C@@H]2N[C@@H]3CC[C@@H]3[C@@H]2C1

39
C14H20N2O2S
H 2.5414 1.0843 -1.8920
H 2.4125 -3.2760 -1.0396
H 0.0157 -0.5865 -2.1787
H 1.2204 -4.7262 0.4823
H -0.6934 4.1534 3.2377
C 0.6768 -4.0941 1.1833
H 1.1629 2.5302 -0.5043
C 1.1689 -0.6986 -0.4014
H -0.3081 1.9392 -1.2606
C 1.4660 0.9736 -2.0501
C -3.3597 3.5853 1.2359
C -2.9372 2.3601 0.7335
C -2.5526 4.2453 2.1515
H -0.3970 -4.2199 0.9920
H -3.5049 1.7971 0.0085
C 1.5053 -2.8101 -1.4250
O -1.1975 -0.6356 1.7628
H 0.9045 -3.5913 -1.8875
C -1.3491 3.6594 2.5334
C 0.7489 -2.1497 -0.2375
N -0.9326 2.4793 2.0720
N 1.1234 -2.7135 1.0483
C 1.0703 -0.4840 -1.9007
H 0.6527 -2.1658 1.7602
H 2.9197 -1.4579 -2.4115
H 1.5916 -1.9398 -3.4606
H -4.2965 4.0161 0.9136
H 0.8932 -4.4475 2.1890
C 1.8501 -1.6755 -2.4369
S -1.1727 0.2623 0.6421
C -1.7279 1.8670 1.2001
H 0.9781 0.8488 1.1515
H 1.2177 1.4149 -3.0138
H -2.8414 5.2005 2.5642
H 2.2302 -0.6530 -0.1275
C 0.5230 0.5546 0.2081
H -0.3332 -2.2374 -0.4144
O -1.9460 -0.0495 -0.5298
C 0.6766 1.6400 -0.8980
SMILES: CN[C@@H]1CC[C@@H]2CC[C@@H](S(=O)(=O)c3ccccn3)[C@H]21

39
C14H20N2O2S
H 2.0425 0.0239 -0.2595
C -0.3657 2.6298 2.8134
C -0.1669 -1.5336 -0.4802
C -0.9371 1.4437 2.3782
C -0.7799 -1.4213 -1.9081
C -0.6677 0.8298 -0.8729
H 1.7698 -2.3184 0.1646
C 1.2511 -2.7382 -1.9189
H -1.3152 1.6673 -0.6138
C -2.5740 3.3017 3.4349
H -4.0892 1.8380 2.9797
H -1.6834 -2.0291 -1.9587
N 2.0846 -0.6048 -1.0514
H -1.7024 -0.4421 0.5244
H -2.2352 0.1714 -2.2146
H 3.6249 -1.3376 -2.2873
H -0.1397 -2.6553 -3.6119
H 0.6979 2.7837 2.7155
H -0.8263 4.5209 3.7270
H -0.7047 0.4661 -3.0245
N -2.2338 1.1529 2.4276
O 1.3994 0.7795 1.4989
H 0.8174 -1.1953 -3.3569
H -0.5611 -2.4003 0.0494
C -3.0358 2.0818 2.9489
C -1.2167 3.5807 3.3651
S 0.1200 0.1562 1.7302
C 0.2887 -2.0031 -2.8522
C -1.1546 0.0658 -2.1172
H 4.0366 0.0660 -1.3168
H 2.2195 -2.9497 -2.3673
C 3.4929 -0.8763 -1.3103
H 0.8213 -3.6908 -1.6022
H 3.9500 -1.5338 -0.5587
H -3.2703 4.0133 3.8529
O 0.0413 -0.9793 2.6000
C 1.3331 -1.8079 -0.7054
H 0.3429 1.1999 -1.0232
C -0.6743 -0.2554 0.2013
SMILES: CN[C@@H]1CC[C@@H]2CC[C@H](S(=O)(=O)c3ccccn3)[C@@H]21

15
C3H6FNO3S
S 0.0985 -1.0322 1.0511
C 0.2100 -1.7776 -0.5734
O 1.8531 1.1169 -0.1718
H 0.5230 -2.8059 -0.4141
N -1.7179 0.5619 -0.1155
O 0.1788 1.9534 -1.3729
H 1.9546 0.4514 0.5590
H -0.4506 1.2254 1.4393
H -1.8047 1.3823 -0.7141
O 1.5032 -0.8247 1.5378
F -2.6717 0.8015 0.9078
C -0.4230 0.6417 0.5153
C 0.5755 1.2978 -0.4462
H -0.7767 -1.7444 -1.0298
H 0.9480 -1.2475 -1.1726
SMILES: C[S@@](=O)[C@H](NF)C(=O)O